Vibrations, calculated (isolated molecules, harmonic)

NC[C@@]1(/C=N/c2cccc3ccccc23)CC[C@@H]2CCCN[C@H]2C1, C21H27N3

Frequencies (harmonic, cm-1): 14, 26, 57, 62, 83, 87, 106, 125, 155, 175, 181, 202, 247, 251, 264, 272, 293, 309, 317, 337, 369, 399, 421, 440, 454, 472, 476, 483, 488, 514, 532, 564, 585, 602, 628, 642, 661, 730, 743, 746, 777, 786, 795, 803, 815, 842, 872, 876, 883, 886, 891, 902, 909, 926, 939, 969, 974, 984, 989, 998, 1000, 1028, 1034, 1041, 1058, 1066, 1075, 1096, 1100, 1125, 1127, 1146, 1156, 1161, 1164, 1169, 1178, 1185, 1195, 1226, 1231, 1232, 1252, 1256, 1278, 1292, 1309, 1314, 1320, 1332, 1345, 1361, 1370, 1371, 1372, 1375, 1386, 1396, 1399, 1405, 1409, 1414, 1414, 1429, 1472, 1477, 1483, 1485, 1490, 1493, 1496, 1501, 1506, 1516, 1549, 1623, 1633, 1671, 1673, 1694, 2916, 2984, 2999, 3010, 3013, 3018, 3025, 3026, 3031, 3037, 3063, 3068, 3075, 3078, 3088, 3090, 3093, 3175, 3176, 3182, 3185, 3200, 3201, 3210, 3502, 3540, 3587
Zero-point energy: 280.6 kcal/mol
Entropy at 298.15 K (vibrations below 60 cm^-1 counted as 60): 621.2 J/(mol K)
Rotational constants (GHz): 0.338, 0.154, 0.123

NC[C@@]1(/C=N/c2cccc3ccccc23)CC[C@H]2CCCN[C@@H]2C1, C21H27N3

Frequencies (harmonic, cm-1): 14, 33, 41, 71, 85, 102, 126, 151, 174, 182, 211, 228, 242, 273, 288, 304, 309, 328, 343, 362, 367, 398, 427, 444, 453, 473, 475, 486, 516, 519, 526, 552, 586, 593, 597, 648, 674, 737, 744, 780, 788, 798, 803, 808, 820, 858, 871, 880, 884, 891, 898, 910, 920, 938, 949, 975, 979, 985, 1000, 1001, 1003, 1025, 1035, 1047, 1060, 1070, 1080, 1099, 1102, 1107, 1133, 1141, 1161, 1166, 1170, 1174, 1185, 1192, 1198, 1221, 1231, 1237, 1240, 1256, 1282, 1293, 1298, 1310, 1325, 1336, 1345, 1355, 1368, 1372, 1374, 1378, 1381, 1389, 1394, 1412, 1414, 1424, 1427, 1435, 1472, 1478, 1484, 1490, 1491, 1493, 1494, 1503, 1505, 1510, 1549, 1623, 1633, 1653, 1671, 1700, 2909, 2932, 2993, 2996, 3001, 3008, 3014, 3022, 3025, 3038, 3061, 3064, 3071, 3082, 3085, 3089, 3094, 3175, 3178, 3186, 3187, 3200, 3202, 3210, 3507, 3515, 3594
Zero-point energy: 281.1 kcal/mol
Entropy at 298.15 K (vibrations below 60 cm^-1 counted as 60): 608.2 J/(mol K)
Rotational constants (GHz): 0.647, 0.098, 0.092